# Geometry (calculated, isolated molecules, Å, at the energy minimum)

18
C5H7F3N2O
H 0.3795 -2.1226 0.6906
C -0.0245 0.0563 0.6165
N -0.1746 0.1437 -0.7936
F 0.9427 0.7288 3.0976
H -1.8711 -0.7323 -3.2180
C 1.8418 0.4828 2.1261
O -2.4209 0.1474 -0.6713
H -0.5939 0.7824 1.1791
H -0.0445 -1.3467 2.3075
C -1.4155 0.1671 -1.3563
H -0.4720 0.3529 -3.3090
N 1.3358 -0.2310 1.0225
H 0.6586 0.1241 -1.3529
C -1.4521 0.2064 -2.8620
C 0.2854 -1.2282 1.2858
F 2.8350 -0.1996 2.6852
F 2.3082 1.6613 1.7248
H -2.1178 1.0071 -3.1725

Structure: CC(=O)N[C@H]1C[N@]1C(F)(F)F